**Calculated geometry (isolated molecules, Å, at the energy minimum)**

C[S@](=O)C(=O)CC(=O)c1ccc(N)cc1, C10H11NO3S

26
C[S@](=O)C(=O)CC(=O)c1ccc(N)cc1
C -0.0158 -0.7569 0.2308
C -1.6998 -2.4560 -0.1169
N -1.1942 -4.4124 -1.4438
H -0.6721 -4.7234 -2.2442
C 1.7202 1.1257 0.5708
H 1.9919 0.9763 -0.4731
H 1.1702 -3.2589 -1.7380
C 1.6744 2.6007 0.8646
H 1.8675 -1.1345 -0.7499
H -1.0266 3.3655 1.2434
H 0.0854 4.7417 1.5607
S 0.6923 3.5511 -0.3923
H -2.6989 -2.8341 0.0557
C 0.4761 -2.6958 -1.1283
C -1.3022 -1.2616 0.4484
C 0.8647 -1.4922 -0.5643
O 2.2413 3.1802 1.7456
H -2.1840 -4.5544 -1.5450
H 2.4669 0.6678 1.2195
H -1.9809 -0.6909 1.0655
O 0.0063 2.5501 -1.2485
C -0.4817 4.1981 0.8076
C -0.8144 -3.1898 -0.9179
C 0.3487 0.5256 0.8581
O -0.3953 1.1076 1.6270
H -1.1400 4.8705 0.2644

Rotational constants (GHz): 1.378, 0.254, 0.250

CSC(=O)CC(=O)C(C)=O, C6H8O3S

18
CSC(=O)CC(=O)C(C)=O
C 0.0697 0.7593 0.8504
H 0.0391 -1.3204 -3.5729
O 1.0535 0.0722 0.6954
H -0.4603 2.3888 -0.4341
O 0.1694 1.1394 -2.5453
C -0.7047 1.3344 -0.3184
S -0.5686 1.2021 2.4268
H 0.5875 -0.7064 3.2970
H 1.2320 -1.6607 -2.3377
H 0.3967 0.6073 4.4854
H 1.6425 0.7208 3.2162
C -0.3100 0.6002 -1.5777
C 0.1694 -1.7282 -2.5723
C -0.5946 -0.9068 -1.5854
H -1.7742 1.2290 -0.1364
O -1.4293 -1.3370 -0.8220
H -0.1634 -2.7595 -2.5248
C 0.6454 0.3657 3.4559

Rotational constants (GHz): 2.298, 0.636, 0.590